# (BaO)10 clusters by shape (machine-learned potential, ±0.4 kcal/mol), calculated

shape: block of 2 × 2 × 5 atoms, stack of 2 rings of 10 atoms
neighbours per atom: 3.6, 3.0
length × width × height (Å): 10.3 × 2.8 × 2.7, 8.0 × 7.6 × 2.7
energy above the lowest of the shapes tried (kcal/mol): 0.0, 70.1

Lowest (Å):
20
Ba10O10
Ba      0.170      0.141      0.593
O       0.279      0.267      3.097
Ba      0.081      0.087      5.731
O       0.285      0.271      8.357
Ba      0.174      0.139     10.858
O       0.356      2.504      0.671
Ba      0.054      2.794      3.146
O       0.304      2.557      5.729
Ba      0.061      2.800      8.312
O       0.363      2.503     10.786
O       2.531      0.352      0.680
Ba      2.809      0.062      3.159
O       2.552      0.325      5.727
Ba      2.817      0.066      8.294
O       2.535      0.349     10.774
Ba      2.719      2.716      0.604
O       2.585      2.593      3.101
Ba      2.773      2.798      5.726
O       2.591      2.596      8.355
Ba      2.725      2.712     10.854